# Calculated conformers (isolated molecules, atoms numbered as in the SMILES, hydrogens last, ±0.4 kJ/mol)

## C[Si](C)(C)CC(=O)/C=C/C(=O)O

{"conformer": "1", "shape": "C1-Si2-C5-C6 -59°; Si2-C5-C6-O7 90°; C5-C6-C8-C9 -180°; C8-C9-C10-O11 2°; C9-C10-O12-H26 180°", "delta_e_kj_per_mol": 0.00}
{"conformer": "2", "shape": "C1-Si2-C5-C6 -61°; Si2-C5-C6-O7 83°; C5-C6-C8-C9 1°; C8-C9-C10-O11 -178°; C9-C10-O12-H26 -180°", "delta_e_kj_per_mol": 1.85}
{"conformer": "3", "shape": "C1-Si2-C5-C6 -176°; Si2-C5-C6-O7 -88°; C5-C6-C8-C9 179°; C8-C9-C10-O11 180°; C9-C10-O12-H26 180°", "delta_e_kj_per_mol": 1.87}
{"conformer": "4", "shape": "C1-Si2-C5-C6 -64°; Si2-C5-C6-O7 -84°; C5-C6-C8-C9 -2°; C8-C9-C10-O11 -2°; C9-C10-O12-H26 -180°", "delta_e_kj_per_mol": 1.91}
{"conformer": "5", "shape": "C1-Si2-C5-C6 180°; Si2-C5-C6-O7 -89°; C5-C6-C8-C9 -179°; C8-C9-C10-O11 -180°; C9-C10-O12-H26 180°", "delta_e_kj_per_mol": 1.92}

## C[Si](C)(C)CC(=O)/C=C/C(F)(F)F

{"conformer": "1", "shape": "C1-Si2-C5-C6 57°; Si2-C5-C6-O7 88°; C5-C6-C8-C9 -179°; C8-C9-C10-F11 120°", "delta_e_kj_per_mol": 0.00}
{"conformer": "2", "shape": "C1-Si2-C5-C6 61°; Si2-C5-C6-O7 -89°; C5-C6-C8-C9 -179°; C8-C9-C10-F11 122°", "delta_e_kj_per_mol": 0.04}
{"conformer": "3", "shape": "C1-Si2-C5-C6 -63°; Si2-C5-C6-O7 82°; C5-C6-C8-C9 -1°; C8-C9-C10-F11 121°", "delta_e_kj_per_mol": 2.05}

## C[Si](C)(C)CC(=O)/C=C\[C@@H]1CO1

{"conformer": "1", "shape": "C1-Si2-C5-C6 -59°; Si2-C5-C6-O7 -86°; C5-C6-C8-C9 -160°; C8-C9-C10-C11 -140°", "delta_e_kj_per_mol": 0.00}
{"conformer": "2", "shape": "C1-Si2-C5-C6 58°; Si2-C5-C6-O7 86°; C5-C6-C8-C9 -166°; C8-C9-C10-C11 -138°", "delta_e_kj_per_mol": 0.02}